# Isomers (calculated, isolated molecules, 298.15 K)

## C13H21N2PS (±0.3 kcal/mol)

isomer	ΔH relative to the lowest isomer listed (kcal/mol)
C[C@H]1CCS[C@H]1[C@H](C)c1ccnnc1P(C)C	2.4
C[C@H]1CCS[C@H]1[C@@H](C)c1ccnnc1P(C)C	0.9
C[C@H]1CCS[C@@H]1[C@@H](C)c1ccnnc1P(C)C	0.3
C[C@H]1CCS[C@@H]1[C@H](C)c1ccnnc1P(C)C	0.0

## C7H16N2O (±0.2 kcal/mol)

isomer	ΔH relative to the lowest isomer listed (kcal/mol)
C[C@H](CNN)[C@@H]1CCCO1	0.3
C[C@H](CNN)[C@H]1CCCO1	0.0

## C8H18N2O (±0.2 kcal/mol)

isomer	ΔH relative to the lowest isomer listed (kcal/mol)
CC(C)[C@H]1CC[C@H]1NOCN	2.0
CC(C)[C@H]1CC[C@@H]1NOCN	0.0

## C5H12N2O (±0.4 kcal/mol)

isomer	ΔH relative to the lowest isomer listed (kcal/mol)
CN(C)N1CCCO1	85.7
COCC(=N)N(C)C	42.4
CC(=O)C[C@H](N)CN	18.3
CCCN(C=O)CN	14.8
CCC(=O)N(C)CN	13.0
NC1(N)CCCCO1	12.6
C[C@H](CN)CC(N)=O	1.6
CC[C@H](N)CC(N)=O	0.0

## C6H14N2 (±0.4 kcal/mol)

isomer	ΔH relative to the lowest isomer listed (kcal/mol)
CN(C)C/C=C/CN	16.0
C=CC[C@H](N)N(C)C	13.3
C/C(=C\CN)N(C)C	12.3
NC(N)CC1CCC1	5.1
C=CCC[C@H](N)CN	4.0
C=C(C)C[C@H](N)CN	0.0

## C5H6N2O3 (±0.5 kcal/mol)

isomer	ΔH relative to the lowest isomer listed (kcal/mol)
CC#CC[C@H](N=O)[N+](=O)[O-]	110.7
N#CCC[C@H](C=O)[N+](=O)[O-]	31.2
N#C[C@H](CCC(=O)O)N=O	3.7
N#CC[C@H](CC(=O)O)N=O	0.0

## C8H10O5 (±0.2 kcal/mol)

isomer	ΔH relative to the lowest isomer listed (kcal/mol)
COC(=O)C/C=C\C(=O)CC(=O)O	0.6
COC(=O)C/C=C/C(=O)CC(=O)O	0.0

## C5H9NO4S (±0.2 kcal/mol)

isomer	ΔH relative to the lowest isomer listed (kcal/mol)
CC(=O)C/C(=N/O)S(C)(=O)=O	1.3
CC(=O)C/C(=N\O)S(C)(=O)=O	0.0